Bond lengths and angles (calculated, gas phase, atoms numbered as in the SMILES, hydrogens last):

O=C(O[C@@H]1COC[C@@H]2CSCCC[C@@H]21)N1CCC[C@@H]2OCN[C@@H]21

| bond | length (Å) |
| --- | --- |
| O1=C2 | 1.212 |
| C2-O3 | 1.355 |
| O3-C4 | 1.438 |
| C4-C5 | 1.517 |
| C5-O6 | 1.414 |
| O6-C7 | 1.413 |
| C7-C8 | 1.529 |
| C8-C9 | 1.527 |
| C9-S10 | 1.820 |
| S10-C11 | 1.806 |
| C11-C12 | 1.546 |
| C12-C13 | 1.524 |
| C13-C14 | 1.529 |
| C2-N15 | 1.363 |
| N15-C16 | 1.458 |
| C16-C17 | 1.515 |
| C17-C18 | 1.521 |
| C18-C19 | 1.522 |
| C19-O20 | 1.420 |
| O20-C21 | 1.423 |
| C21-N22 | 1.458 |
| N22-C23 | 1.468 |
| C14-C4 | 1.526 |
| C23-N15 | 1.451 |
| C14-C8 | 1.538 |
| C23-C19 | 1.537 |

| angle | value (degrees) |
| --- | --- |
| O1-C2-O3 | 123.4 |
| O1-C2-N15 | 125.1 |
| O3-C2-N15 | 111.6 |
| C2-O3-C4 | 115.1 |
| O3-C4-C5 | 109.6 |
| O3-C4-C14 | 108.1 |
| C5-C4-C14 | 111.5 |
| C4-C5-O6 | 111.9 |
| C5-O6-C7 | 110.9 |
| O6-C7-C8 | 112.0 |
| C7-C8-C9 | 108.9 |
| C7-C8-C14 | 108.0 |
| C9-C8-C14 | 117.5 |
| C8-C9-S10 | 116.3 |

O=C(O[C@@H]1COC[C@@H]2CSCCC[C@@H]21)N1CCC[C@@H]2OCN[C@H]21

| bond | length (Å) |
| --- | --- |
| O1=C2 | 1.214 |
| C2-O3 | 1.351 |
| O3-C4 | 1.436 |
| C4-C5 | 1.528 |
| C5-O6 | 1.416 |
| O6-C7 | 1.417 |
| C7-C8 | 1.541 |
| C8-C9 | 1.524 |
| C9-S10 | 1.807 |
| S10-C11 | 1.807 |
| C11-C12 | 1.520 |
| C12-C13 | 1.529 |
| C13-C14 | 1.537 |
| C2-N15 | 1.366 |
| N15-C16 | 1.472 |
| C16-C17 | 1.534 |
| C17-C18 | 1.538 |
| C18-C19 | 1.511 |
| C19-O20 | 1.412 |
| O20-C21 | 1.457 |
| C21-N22 | 1.451 |
| N22-C23 | 1.449 |
| C14-C4 | 1.524 |
| C23-N15 | 1.451 |
| C14-C8 | 1.546 |
| C23-C19 | 1.519 |

| angle | value (degrees) |
| --- | --- |
| O1-C2-O3 | 123.4 |
| O1-C2-N15 | 125.3 |
| O3-C2-N15 | 111.2 |
| C2-O3-C4 | 115.4 |
| O3-C4-C5 | 105.9 |
| O3-C4-C14 | 112.0 |
| C5-C4-C14 | 110.8 |
| C4-C5-O6 | 111.2 |
| C5-O6-C7 | 110.8 |
| O6-C7-C8 | 111.1 |
| C7-C8-C9 | 110.0 |
| C7-C8-C14 | 110.0 |
| C9-C8-C14 | 114.0 |
| C8-C9-S10 | 115.2 |